Vibrations (computed, isolated molecules, harmonic):

Nc1ccc(/C=C/[SiH3])cc1, C8H11NSi

Harmonic vibrations (cm^-1): 41, 77, 106, 134, 188, 231, 294, 336, 352, 412, 414, 502, 530, 599, 637, 646, 655, 731, 786, 817, 826, 832, 857, 870, 949, 952, 956, 972, 978, 1015, 1031, 1088, 1145, 1196, 1222, 1252, 1314, 1324, 1356, 1364, 1469, 1557, 1621, 1651, 1655, 1673, 2236, 2242, 2248, 3120, 3132, 3168, 3172, 3185, 3195, 3572, 3677
Zero-point energy: 4.498 eV
Entropy at 298.15 K (vibrations below 60 cm^-1 counted as 60): 422.8 J/(mol K)
Rotational constants (GHz): 4.780, 0.427, 0.394

Nc1ccc(/C=C\[SiH3])cc1, C8H11NSi

Harmonic vibrations (cm^-1): 43, 96, 132, 183, 212, 271, 291, 369, 393, 414, 422, 506, 566, 611, 636, 649, 676, 721, 728, 768, 815, 831, 849, 867, 947, 958, 961, 974, 980, 1009, 1031, 1092, 1147, 1175, 1200, 1245, 1312, 1336, 1357, 1403, 1465, 1554, 1616, 1641, 1655, 1673, 2228, 2247, 2255, 3116, 3139, 3168, 3172, 3185, 3190, 3570, 3673
Zero-point energy: 4.508 eV
Entropy at 298.15 K (vibrations below 60 cm^-1 counted as 60): 413.0 J/(mol K)
Rotational constants (GHz): 2.662, 0.604, 0.514

Nc1ccc(/C=C/c2ccc(Cl)cc2)cc1, C14H12ClN

Harmonic vibrations (cm^-1): 14, 34, 47, 71, 143, 160, 183, 228, 288, 306, 317, 373, 389, 414, 415, 419, 474, 496, 532, 546, 612, 642, 653, 696, 713, 736, 805, 817, 825, 834, 842, 852, 877, 887, 950, 961, 969, 978, 986, 1030, 1032, 1090, 1120, 1124, 1147, 1197, 1200, 1219, 1244, 1290, 1311, 1317, 1329, 1345, 1361, 1363, 1436, 1471, 1530, 1559, 1611, 1626, 1641, 1655, 1672, 1687, 3147, 3155, 3167, 3171, 3179, 3183, 3192, 3194, 3211, 3212, 3569, 3673
Zero-point energy: 6.022 eV
Entropy at 298.15 K (vibrations below 60 cm^-1 counted as 60): 497.0 J/(mol K)
Rotational constants (GHz): 2.641, 0.132, 0.126

O=C(/C=C\C1CC1)OO, C6H8O3

Harmonic vibrations (cm^-1): 45, 71, 130, 168, 267, 273, 300, 418, 451, 517, 579, 725, 750, 784, 821, 840, 881, 909, 926, 959, 994, 1009, 1054, 1082, 1147, 1159, 1208, 1215, 1221, 1291, 1351, 1474, 1476, 1504, 1513, 1690, 1770, 3138, 3149, 3154, 3212, 3236, 3238, 3253, 3499
Zero-point energy: 3.648 eV
Entropy at 298.15 K (vibrations below 60 cm^-1 counted as 60): 390.7 J/(mol K)
Rotational constants (GHz): 5.335, 0.726, 0.673